# Acidities, computed (isolated molecules, 298.15 K, ±0.02 eV)

## SN1CCOC(Br)C1

ion formed: atom; deprotonation enthalpy (eV)
[S-]N1CCOC(Br)C1: S; 14.934

## OB(O)C1C=C1C1CC1

[O-]B(O)C1C=C1C1CC1: O; 15.595

## OC1CCNC(F)C1

[O-]C1CCNC(F)C1: O; 15.898

## C=CCCC(C)C(=O)O

C=CCCC(C)C(=O)[O-]: O; 14.862
C=CCC[C-](C)C(=O)O: C; 15.922

## O=C(O)C(F)C(=O)O

O=C([O-])C(F)C(=O)O: O; 13.556
O=C(O)[C-](F)C(=O)O: C; 14.218

## Nc1cnc(O)nc1

Nc1cnc([O-])nc1: O; 15.014
[NH-]c1cnc(O)nc1: N; 15.562

## CP(C)C1CC1=O

CP(C)[C-]1CC1=O: C; 15.509
CP(C)C1[CH-]C1=O: C; 15.618

## O=C(O)CCN=CO

O=C([O-])CCN=CO: O; 14.252
O=C(O)[CH-]CN=CO: C; 15.248